Reaction thermochemistry (calculated, gas phase, 298.15 K, from a machine-learned potential, ±3 kJ/mol):

reaction: type; heat of reaction (kJ/mol); ΔG (kJ/mol); log10 K
- OCC=CCCc1ccccc1 + nitric acid, O[N+](=O)[O-] = O=[N+]([O-])c1ccccc1CCC=CCO + water, O: nitration of the aromatic ring with nitric acid; -121.3; -112.5; 19.7
- OCC=CCCc1ccccc1 + hydrogen chloride, Cl = OCCC(Cl)CCc1ccccc1: addition of hydrogen chloride to the C=C bond; -61.7; -18.0; 3.1
- OCC=CCl + methane, C = CC=CCl + methanol, CO: exchange of groups with methane; 16.1; 7.3; -1.3
- OCC=CCl + 1,3-butadiene, C=CC=C = OCC1CC=CCC1Cl: Diels-Alder reaction with 1,3-butadiene; -181.7; -118.7; 20.8
- OCCC=CCC(F)(F)F + hydrogen chloride, Cl = OCCCC(Cl)CC(F)(F)F: addition of hydrogen chloride to the C=C bond; -51.2; -6.3; 1.1
- OCCC=CCC(F)(F)F + hydrogen bromide, Br = OCCCC(Br)CC(F)(F)F: addition of hydrogen bromide to the C=C bond; -58.0; -10.8; 1.9